Electron affinities of radicals, computed (gas phase, 298.15 K, ±1.8 kJ/mol)

radical,anion,electron affinity (kJ/mol)
C=CCS[CH]C=O,C=CCS[CH-]C=O,192.7
C=CCSCC[O],C=CCSCC[O-],217.0
C=CCSC[S],C=CCSC[S-],231.3